**Geometry (calculated, isolated molecules, Å, at the energy minimum)**

**NCCOCC(=O)O, C4H9NO3**

17
C4H9NO3
C 0.203 -0.462 1.051
H -1.406 -1.365 -1.191
H -0.749 0.742 -0.924
O 1.431 2.862 -1.145
H 2.256 0.971 0.447
H -0.806 -2.333 0.773
H -2.699 -0.855 -0.349
C -1.054 -1.272 0.824
H 0.788 -0.850 1.889
C 0.882 1.811 -0.942
C 1.695 0.625 -0.425
O 0.953 -0.535 -0.150
N -1.694 -0.793 -0.409
H -1.730 -1.128 1.666
H 2.411 0.373 -1.204
O -0.414 1.634 -1.176
H -0.068 0.576 1.265

Rotational constants (GHz): 3.893, 1.329, 1.091

**NCCOCC(F)(F)F, C4H8F3NO**

17
C4H8F3NO
C -2.093 0.235 0.232
H 1.665 -0.561 1.417
O 0.262 0.194 0.094
H -3.076 0.635 -1.514
H -0.756 -0.517 1.744
H -1.457 0.603 -1.661
H -0.869 -1.524 0.275
N -2.243 0.148 -1.215
C -0.845 -0.497 0.653
F 2.444 0.504 -1.571
H -2.035 1.259 0.615
H -2.948 -0.250 0.704
C 2.582 0.359 -0.254
H 1.497 -1.454 -0.115
F 3.754 -0.249 -0.031
F 2.650 1.577 0.283
C 1.467 -0.462 0.345

Rotational constants (GHz): 3.577, 0.730, 0.697

**NCCOCCc1ccccc1, C10H15NO**

27
C10H15NO
C 2.335 1.751 -1.368
H 1.405 -0.044 -1.530
H 0.379 2.593 -1.165
H 2.701 2.525 -2.044
C -2.502 -2.227 -0.172
H -1.160 1.814 0.312
H 0.060 0.247 2.623
O 0.838 1.327 0.397
C 0.057 -1.652 0.736
H -1.641 0.680 2.484
N 1.805 0.644 -2.156
H 3.161 1.469 -0.704
C -0.163 -2.769 -0.062
H 1.564 3.224 0.008
H 1.055 -1.424 1.086
C -0.748 0.426 1.912
H -3.502 -2.447 -0.519
H -1.618 -3.928 -1.138
H 2.543 0.186 -2.673
C -1.445 -3.059 -0.520
H -0.263 2.518 1.673
C -0.996 -0.809 1.090
C 1.227 2.328 -0.524
C -2.276 -1.111 0.628
H 0.663 -3.415 -0.324
H -3.105 -0.468 0.899
C -0.374 1.621 1.052

Rotational constants (GHz): 1.433, 0.582, 0.469

**NCCOCO, C3H9NO2**

15
C3H9NO2
C -0.297 -1.160 0.167
H 0.148 1.648 0.108
H -0.247 -2.197 0.497
C -1.340 0.831 0.973
H -1.995 1.069 1.805
O -0.410 1.856 0.879
H 0.562 0.346 -1.978
H 1.722 -0.587 0.541
N 1.033 0.501 -1.096
O -0.782 -0.430 1.271
H -1.924 0.738 0.047
H 1.495 -1.578 -0.904
H 1.967 0.816 -1.319
C 1.081 -0.746 -0.325
H -1.014 -1.107 -0.664

Rotational constants (GHz): 4.863, 3.051, 2.085

**NCCOCc1ccc(F)cc1, C9H12FNO**

24
C9H12FNO
H 0.238 -1.913 1.344
H -2.583 0.531 1.166
C -0.178 1.563 -0.977
H -0.461 0.179 2.124
H 2.604 -1.714 -0.552
H 0.898 1.655 -1.041
H 0.178 -1.352 -0.346
C -0.749 1.062 0.194
H -4.019 1.199 -0.761
C 0.137 0.679 1.353
C -2.343 1.787 -1.944
H 3.679 -2.915 1.271
H -0.545 2.316 -2.970
N 2.819 -2.421 1.467
C -0.970 1.928 -2.056
C 2.050 -2.228 0.242
H 0.585 1.568 1.795
F -3.116 2.140 -2.985
C 0.809 -1.429 0.544
C -2.945 1.296 -0.802
O 1.222 -0.140 0.969
H 3.075 -1.516 1.840
C -2.131 0.928 0.266
H 1.747 -3.203 -0.140

Rotational constants (GHz): 2.449, 0.384, 0.368

**NCCOCc1ccc([N+](=O)[O-])cc1, C9H12N2O3**

26
C9H12N2O3
O 1.811 -0.310 0.630
O -3.562 2.106 -2.983
C 1.102 -0.111 1.845
C -1.197 -1.467 -1.084
C -1.285 1.221 -1.815
H 1.399 0.967 3.645
C -0.095 -0.649 -0.850
H 3.703 -0.126 2.221
N 3.185 0.064 3.068
C -0.149 0.696 -1.217
H 2.111 1.721 2.216
C 1.952 0.765 2.728
H -1.166 -2.507 -0.788
H 1.882 -1.444 -1.020
C -2.342 -0.962 -1.689
H -1.349 2.258 -2.104
O -4.503 0.158 -2.869
C 1.163 -1.213 -0.234
H 0.928 -2.145 0.293
H 0.135 0.362 1.649
H -3.207 -1.578 -1.878
H 0.704 1.330 -1.020
H 3.772 0.644 3.651
C -2.362 0.376 -2.044
H 0.934 -1.078 2.330
N -3.567 0.922 -2.680

Rotational constants (GHz): 1.968, 0.264, 0.249